Calculated vibrations (gas phase, harmonic)

COCC#CCB(O)O, C5H9BO3:

Harmonic vibrations (cm^-1): 25, 45, 57, 100, 152, 204, 232, 329, 352, 373, 416, 449, 491, 587, 599, 654, 769, 806, 863, 943, 1030, 1032, 1064, 1136, 1162, 1183, 1187, 1222, 1229, 1318, 1375, 1394, 1445, 1459, 1478, 1494, 1500, 1519, 2301, 3002, 3007, 3045, 3064, 3086, 3108, 3148, 3803, 3858
Zero-point energy: 90.2 kcal/mol
Entropy at 298.15 K (vibrations below 60 cm^-1 counted as 60): 427.8 J/(mol K)
Rotational constants (GHz): 3.427, 0.684, 0.610

COCC#CCC1CCC1, C9H14O:

Harmonic vibrations (cm^-1): 22, 44, 73, 107, 134, 176, 205, 265, 299, 335, 374, 399, 498, 591, 656, 746, 774, 788, 876, 909, 939, 943, 970, 974, 1030, 1073, 1079, 1140, 1150, 1168, 1186, 1198, 1222, 1244, 1250, 1262, 1268, 1278, 1315, 1316, 1336, 1389, 1394, 1475, 1478, 1483, 1490, 1493, 1498, 1517, 1519, 2307, 2998, 3000, 3033, 3058, 3059, 3061, 3062, 3066, 3074, 3108, 3113, 3119, 3132, 3145
Zero-point energy: 132.5 kcal/mol
Entropy at 298.15 K (vibrations below 60 cm^-1 counted as 60): 438.0 J/(mol K)
Rotational constants (GHz): 2.046, 0.757, 0.618

COCC#CCN, C5H9NO:

Harmonic vibrations (cm^-1): 12, 83, 102, 149, 214, 254, 305, 334, 397, 486, 587, 759, 889, 918, 947, 1028, 1103, 1138, 1162, 1187, 1194, 1224, 1318, 1370, 1393, 1395, 1477, 1488, 1492, 1499, 1518, 1671, 2297, 3001, 3003, 3062, 3068, 3102, 3108, 3148, 3504, 3586
Zero-point energy: 85.7 kcal/mol
Entropy at 298.15 K (vibrations below 60 cm^-1 counted as 60): 385.0 J/(mol K)
Rotational constants (GHz): 6.878, 1.005, 0.965

COCC#CCOC(C)=O, C7H10O3:

Harmonic vibrations (cm^-1): 26, 38, 58, 82, 101, 130, 180, 235, 266, 297, 338, 381, 403, 490, 592, 611, 685, 798, 850, 942, 993, 1031, 1053, 1067, 1073, 1148, 1164, 1189, 1224, 1268, 1308, 1316, 1393, 1399, 1418, 1479, 1481, 1486, 1488, 1493, 1501, 1521, 1806, 2316, 2999, 3003, 3067, 3076, 3084, 3109, 3143, 3143, 3149, 3182
Zero-point energy: 101.6 kcal/mol
Entropy at 298.15 K (vibrations below 60 cm^-1 counted as 60): 453.2 J/(mol K)
Rotational constants (GHz): 2.149, 0.691, 0.587

COCC#CCOc1ccccc1, C11H12O2:

Harmonic vibrations (cm^-1): 19, 31, 56, 89, 127, 142, 211, 237, 262, 305, 325, 393, 401, 421, 508, 521, 551, 616, 641, 703, 765, 783, 800, 834, 901, 943, 978, 997, 1014, 1028, 1037, 1045, 1066, 1108, 1142, 1161, 1171, 1186, 1198, 1223, 1258, 1296, 1318, 1337, 1361, 1391, 1403, 1478, 1490, 1491, 1500, 1501, 1519, 1534, 1638, 1652, 2308, 3003, 3004, 3038, 3071, 3109, 3121, 3148, 3184, 3191, 3205, 3212, 3218
Zero-point energy: 128.5 kcal/mol
Entropy at 298.15 K (vibrations below 60 cm^-1 counted as 60): 469.0 J/(mol K)
Rotational constants (GHz): 1.187, 0.496, 0.385

COCC#CCSC, C6H10OS:

Harmonic vibrations (cm^-1): 26, 44, 71, 126, 161, 180, 207, 255, 279, 352, 378, 438, 581, 706, 753, 795, 865, 942, 982, 1009, 1031, 1142, 1163, 1187, 1208, 1223, 1267, 1316, 1359, 1393, 1464, 1474, 1478, 1493, 1493, 1500, 1520, 2307, 3002, 3004, 3043, 3055, 3067, 3107, 3110, 3133, 3148, 3148
Zero-point energy: 92.9 kcal/mol
Entropy at 298.15 K (vibrations below 60 cm^-1 counted as 60): 425.3 J/(mol K)
Rotational constants (GHz): 2.952, 0.801, 0.702